Calculated reaction energies (gas phase, 298.15 K, from a machine-learned potential, ±3 kJ/mol):

reaction,type,reaction enthalpy (kJ/mol),ΔG (kJ/mol)
CN(CCl)C(=O)CC(N)=O + O ⇌ CNCCl + NC(=O)CC(=O)O,hydrolysis of the C(=O)-N bond,13.9,8.0
CN(CCl)C(=O)CC(N)=O + C ⇌ CC(=O)N(C)CCl + CC(N)=O,exchange of groups with methane,14.2,-1.1
CN(CCl)C(=O)CC(N)=O + O ⇌ CN(CO)C(=O)CC(N)=O + Cl,exchange of chlorine for hydroxyl,2.7,7.1
CN(CCl)C(=O)CC(N)=O + ClCl ⇌ NC(=O)CC(=O)N(CCl)CCl + Cl,chlorination of a saturated carbon,-120.1,-116.1
COC(=O)C(N)C(=O)NCC#N + O ⇌ COC(=O)C(N)C(=O)O + N#CCN,hydrolysis of the C(=O)-N bond,25.9,20.8
COC(=O)C(N)C(=O)NCC#N + C ⇌ COC(C)=O + N#CCNC(=O)CN,exchange of groups with methane,9.5,-4.3
COC(=O)C(N)C(=O)NCC#N + O ⇌ CO + N#CCNC(=O)C(N)C(=O)O,hydrolysis of the C(=O)-O bond,8.7,6.5
COC(=O)C(N)C(=O)NCC#N + O ⇌ COC(=O)C(N)C(=O)NCC(N)=O,addition of water to the C≡N bond,-95.9,-45.5